Calculated bond dissociation enthalpies (gas phase, 298.15 K, some bonds left out, machine-learned potential, ±0.6 kcal/mol)

N#CC#Cc1cnns1:

bond: radicals formed | bond dissociation enthalpy (kcal/mol)
C-H: N#CC#Cc1[c]nns1 + [H] (hydrogen atom) | 117.9
C-C: [C]#CC#N + [c]1cnns1 | 145.7
C-C: [C]#N + [C]#Cc1cnns1 | 150.4

N#CC#Cc1nnns1:

C-C: [C]#CC#N + [c]1nnns1 | 139.9
C-C: [C]#N + [C]#Cc1nnns1 | 151.3

N#CC(=Nc1cnnc(C(N)(O)c2ncccn2)n1)c1nnsn1:

C-O: N#CC(=Nc1cnnc([C](N)c2ncccn2)n1)c1nnsn1 + [OH] (hydroxyl radical) | 70.7
C-N: N#CC(=Nc1cnnc([C](O)c2ncccn2)n1)c1nnsn1 + [NH2] (amino radical) | 70.7
C-C: N#CC(=Nc1cnnc([C](N)O)n1)c1nnsn1 + [c]1ncccn1 | 72.4
C-C: N#CC(=Nc1cnn[c]n1)c1nnsn1 + N[C](O)c1ncccn1 | 77.0
C-N: [N]=C(C#N)c1nnsn1 + NC(O)(c1ncccn1)c1n[c]cnn1 | 92.5
N-H: N#CC(=Nc1cnnc(C([NH])(O)c2ncccn2)n1)c1nnsn1 + [H] (hydrogen atom) | 104.8
C-C: N#C[C]=Nc1cnnc(C(N)(O)c2ncccn2)n1 + [c]1nnsn1 | 106.2
C-H: N#CC(=Nc1cnnc(C(N)(O)c2n[c]ccn2)n1)c1nnsn1 + [H] (hydrogen atom) | 107.3
C-H: N#CC(=Nc1[c]nnc(C(N)(O)c2ncccn2)n1)c1nnsn1 + [H] (hydrogen atom) | 110.2
O-H: N#CC(=Nc1cnnc(C(N)([O])c2ncccn2)n1)c1nnsn1 + [H] (hydrogen atom) | 110.8
C-H: N#CC(=Nc1cnnc(C(N)(O)c2nc[c]cn2)n1)c1nnsn1 + [H] (hydrogen atom) | 115.3
C-C: [C]#N + NC(O)(c1ncccn1)c1nncc(N=[C]c2nnsn2)n1 | 115.5

N#CC(=O)C1CNC2CCCC2(C(F)F)C1:

C-H: N#CC(=O)[C]1CNC2CCCC2(C(F)F)C1 + [H] (hydrogen atom) | 86.6
C-C: N#C[C]=O + FC(F)C12C[CH]CNC1CCC2 | 87.9
C-C: N#CC(=O)C1CNC2CCC[C]2C1 + F[CH]F | 89.8
C-H: N#CC(=O)C1[CH]NC2CCCC2(C(F)F)C1 + [H] (hydrogen atom) | 91.6
C-H: N#CC(=O)C1CN[C]2CCCC2(C(F)F)C1 + [H] (hydrogen atom) | 92.3
C-H: N#CC(=O)C1CNC2C[CH]CC2(C(F)F)C1 + [H] (hydrogen atom) | 96.9
C-H: N#CC(=O)C1CNC2[CH]CCC2(C(F)F)C1 + [H] (hydrogen atom) | 97.7
N-H: N#CC(=O)C1C[N]C2CCCC2(C(F)F)C1 + [H] (hydrogen atom) | 97.9
C-H: N#CC(=O)C1CNC2CC[CH]C2(C(F)F)C1 + [H] (hydrogen atom) | 99.0
C-H: N#CC(=O)C1[CH]C2(C(F)F)CCCC2NC1 + [H] (hydrogen atom) | 99.6
C-H: N#CC(=O)C1CNC2CCCC2([C](F)F)C1 + [H] (hydrogen atom) | 102.3
C-C: [C]#N + O=[C]C1CNC2CCCC2(C(F)F)C1 | 106.7
C-F: N#CC(=O)C1CNC2CCCC2([CH]F)C1 + [F] (fluorine atom) | 121.5

N#CC(=O)c1nnsn1:

C-C: N#C[C]=O + [c]1nnsn1 | 97.3
C-C: [C]#N + O=[C]c1nnsn1 | 105.0

N#CC(C#N)c1ccccc1CC(O)NO:

N-O: N#CC(C#N)c1ccccc1CC([NH])O + [OH] (hydroxyl radical) | 65.6
C-N: N#CC(C#N)c1ccccc1C[CH]O + [NH]O | 73.0
O-H: N#CC(C#N)c1ccccc1CC(O)N[O] + [H] (hydrogen atom) | 78.1
C-H: N#C[C](C#N)c1ccccc1CC(O)NO + [H] (hydrogen atom) | 78.2
N-H: N#CC(C#N)c1ccccc1CC(O)[N]O + [H] (hydrogen atom) | 83.8
C-C: N#C[CH]C#N + ONC(O)Cc1[c]cccc1 | 88.5
C-H: N#CC(C#N)c1ccccc1[CH]C(O)NO + [H] (hydrogen atom) | 91.3
C-C: [C]#N + N#C[CH]c1ccccc1CC(O)NO | 93.2
C-O: N#CC(C#N)c1ccccc1C[CH]NO + [OH] (hydroxyl radical) | 94.5
C-H: N#CC(C#N)c1ccccc1C[C](O)NO + [H] (hydrogen atom) | 95.6
C-C: N#CC(C#N)c1[c]cccc1 + [CH2]C(O)NO | 105.1
O-H: N#CC(C#N)c1ccccc1CC([O])NO + [H] (hydrogen atom) | 108.8
C-H: N#CC(C#N)c1cc[c]cc1CC(O)NO + [H] (hydrogen atom) | 110.9
C-H: N#CC(C#N)c1ccc[c]c1CC(O)NO + [H] (hydrogen atom) | 111.7
C-H: N#CC(C#N)c1[c]cccc1CC(O)NO + [H] (hydrogen atom) | 112.6
C-H: N#CC(C#N)c1c[c]ccc1CC(O)NO + [H] (hydrogen atom) | 113.0

N#CC(C=NO)=C(OC(=O)c1ccccc1)c1nnn[nH]1:

C-O: N#CC(C=NO)=C([O])c1nnn[nH]1 + O=[C]c1ccccc1 | 64.9
N-O: [N]=CC(C#N)=C(OC(=O)c1ccccc1)c1nnn[nH]1 + [OH] (hydroxyl radical) | 65.2
O-H: N#CC(C=N[O])=C(OC(=O)c1ccccc1)c1nnn[nH]1 + [H] (hydrogen atom) | 84.5
C-O: N#CC(=[C]c1nnn[nH]1)C=NO + [O]C(=O)c1ccccc1 | 98.9
N-H: N#CC(C=NO)=C(OC(=O)c1ccccc1)C1=NN=N[N]1 + [H] (hydrogen atom) | 102.7
C-C: N#C[C]=C(OC(=O)c1ccccc1)c1nnn[nH]1 + [CH]=NO | 106.0
C-H: N#CC([C]=NO)=C(OC(=O)c1ccccc1)c1nnn[nH]1 + [H] (hydrogen atom) | 107.9
C-C: N#CC(C=NO)=C(O[C]=O)c1nnn[nH]1 + [c]1ccccc1 (phenyl radical) | 111.5
C-H: N#CC(C=NO)=C(OC(=O)c1cc[c]cc1)c1nnn[nH]1 + [H] (hydrogen atom) | 113.1
C-H: N#CC(C=NO)=C(OC(=O)c1c[c]ccc1)c1nnn[nH]1 + [H] (hydrogen atom) | 113.5
C-H: N#CC(C=NO)=C(OC(=O)c1[c]cccc1)c1nnn[nH]1 + [H] (hydrogen atom) | 113.9
C-C: [C]#N + O=C(OC(=[C]C=NO)c1nnn[nH]1)c1ccccc1 | 123.3
C-C: N#CC(=[C]OC(=O)c1ccccc1)C=NO + [c]1nnn[nH]1 | 126.1

N#CC(CCO)C(C=O)(c1csnn1)c1ncon1:

C-C: N#C[CH]CCO + O=C[C](c1csnn1)c1ncon1 | 61.7
C-C: N#CC(CCO)[C](c1csnn1)c1ncon1 + [CH]=O (formyl radical) | 64.5
C-C: N#C[CH]C(C=O)(c1csnn1)c1ncon1 + [CH2]CO | 85.8
C-C: [CH2]C(C#N)C(C=O)(c1csnn1)c1ncon1 + [CH2]O | 88.4
C-C: N#CC(CCO)[C](C=O)c1csnn1 + [c]1ncon1 | 89.8
C-H: N#CC(CCO)C([C]=O)(c1csnn1)c1ncon1 + [H] (hydrogen atom) | 91.8
C-C: N#CC(CCO)[C](C=O)c1ncon1 + [c]1csnn1 | 92.7
C-H: N#C[C](CCO)C(C=O)(c1csnn1)c1ncon1 + [H] (hydrogen atom) | 93.4
C-O: [CH2]CC(C#N)C(C=O)(c1csnn1)c1ncon1 + [OH] (hydroxyl radical) | 94.7
C-H: N#CC(C[CH]O)C(C=O)(c1csnn1)c1ncon1 + [H] (hydrogen atom) | 95.2
C-H: N#CC([CH]CO)C(C=O)(c1csnn1)c1ncon1 + [H] (hydrogen atom) | 100.1
O-H: N#CC(CC[O])C(C=O)(c1csnn1)c1ncon1 + [H] (hydrogen atom) | 105.6
C-C: [C]#N + O=CC([CH]CCO)(c1csnn1)c1ncon1 | 118.2
C-H: N#CC(CCO)C(C=O)(c1csnn1)c1n[c]on1 + [H] (hydrogen atom) | 119.7
C-H: N#CC(CCO)C(C=O)(c1[c]snn1)c1ncon1 + [H] (hydrogen atom) | 120.3